Conformers of C[C@@H](CO)OP(=O)(O)O, calculated (gas phase, atoms numbered as in the SMILES, hydrogens last, machine-learned potential, ±0.4 kJ/mol):

| conformer | shape | ΔE (kJ/mol) |
| --- | --- | --- |
| 1 | C1-C2-C3-O4 174°; C2-C3-O4-H16 48°; C1-C2-O5-P6 162°; C2-O5-P6-O7 -23°; O5-P6-O8-H17 -74°; hydrogen bond O4-H···O7 2.28 Å; hydrogen bond O9-H···O4 2.04 Å | 0.0 |
| 2 | C1-C2-C3-O4 -166°; C2-C3-O4-H16 -72°; C1-C2-O5-P6 167°; C2-O5-P6-O7 69°; O5-P6-O8-H17 -124°; hydrogen bond O4-H···O7 1.90 Å | 3.2 |
| 3 | C1-C2-C3-O4 71°; C2-C3-O4-H16 -42°; C1-C2-O5-P6 -67°; C2-O5-P6-O7 36°; O5-P6-O8-H17 -111°; hydrogen bond O9-H···O4 2.00 Å | 11.3 |
| 4 | C1-C2-C3-O4 175°; C2-C3-O4-H16 58°; C1-C2-O5-P6 -81°; C2-O5-P6-O7 39°; O5-P6-O8-H17 39°; hydrogen bond O8-H···O4 1.83 Å | 11.8 |
| 5 | C1-C2-C3-O4 -178°; C2-C3-O4-H16 -94°; C1-C2-O5-P6 162°; C2-O5-P6-O7 -141°; O5-P6-O8-H17 59°; hydrogen bond O8-H···O4 1.94 Å | 12.1 |